**Reaction enthalpies from bond strengths (calculated, isolated molecules, 298.15 K, bond dissociation enthalpies in kcal/mol, machine-learned potential, ±0.5 kcal/mol)**

CSC(O)C(C)=O + hydrogen fluoride (F) → fluoromethane (CF) + CC(=O)C(O)S: ΔH 13.6 kcal/mol
  broken: C-S in CSC(O)C(C)=O 75.5, F-H in hydrogen fluoride (F) 136.3
  formed: C-F in fluoromethane (CF) 110.3, S-H in CC(=O)C(O)S 87.9